## Reaction energies (computed, gas phase, 298.15 K, from a machine-learned potential, ±0.5 kcal/mol)

reaction                                  ΔH (kcal/mol)  Gibbs energy of reaction (kcal/mol)
[C-]#[N+]CCCO -> [C-]#[N+]CCC=O + [H][H]  18.6           9.9
[C-]#[N+]CCCO + C -> CO + [C-]#[N+]CCC    6.2            4.4